Distorted molecules: calculated positions (Å) and forces (kJ/mol/Å, ±0.9); atoms in the order of the SMILES, hydrogens last

CC(=O)OC(=O)/C=C\[C@H](O)CC(=O)O:

Energy above the relaxed shape: 747.4 kJ/mol

atom x y z Fx Fy Fz
C1 1.231 -2.671 -2.459 -218.6 472.5 -637.3
C2 -0.174 -3.048 -2.303 137.6 437.4 152.3
O3 -0.640 -4.049 -2.578 -234.6 -302.7 -71.1
O4 -1.041 -1.894 -1.824 -147.9 -420.4 -411.2
C5 -0.719 -1.117 -0.887 -14.5 162.5 203.3
O6 0.330 -1.235 -0.310 99.6 69.3 140.0
C7 -1.830 -0.165 -0.652 373.8 439.3 616.2
C8 -1.714 0.939 0.446 -547.4 -555.3 -1012.4
C9 -0.740 1.020 1.380 -86.9 -68.9 421.4
O10 -1.511 1.745 2.373 415.0 31.4 430.0
C11 0.446 1.642 0.959 223.8 767.6 -85.5
C12 1.389 2.001 2.065 -14.5 -43.7 -1000.7
O13 1.181 1.776 3.117 -301.5 -243.8 1314.0
O14 2.508 2.453 1.684 -1368.5 -4.2 -1926.3
H15 1.333 -1.446 -2.698 -62.5 -300.3 46.5
H16 1.754 -2.687 -1.661 342.5 -92.1 520.6
H17 1.624 -3.118 -3.366 24.4 -52.3 37.9
H18 -2.577 -0.105 -1.330 -218.0 8.2 -174.3
H19 -2.622 1.575 0.319 119.9 -9.5 84.8
H20 -0.508 0.036 1.774 15.6 -34.0 9.0
H21 -0.775 1.776 3.226 -303.9 6.4 -313.2
H22 0.243 2.908 0.572 -17.8 -309.9 105.7
H23 0.962 1.444 0.082 65.5 -154.7 -138.5
H24 3.051 2.513 2.190 1718.8 197.1 1689.1

Bond to hydrogen, length, relaxed length, force on H away from its neighbour:
C1–H15 1.252 1.086 -307.7
C1–H16 0.954 1.087 624.6
C1–H17 1.085 1.084 -1.3
C7–H18 1.011 1.080 278.6
C8–H19 1.116 1.083 -112.6
C9–H20 1.085 1.092 37.4
O10–H21 1.127 0.963 -435.3
C11–H22 1.339 1.092 -320.8
C11–H23 1.037 1.089 179.3
O14–H24 0.745 0.965 2417.0

Fc1ccc(-c2cccnc2C(F)(F)F)cc1:

Energy above the relaxed shape: 1107.4 kJ/mol

atom x y z Fx Fy Fz
F1 -2.749 -3.343 1.830 -339.9 -536.8 272.7
C2 -1.971 -2.519 1.357 -334.8 760.8 80.9
C3 -2.576 -1.085 1.534 1035.6 -485.2 -582.0
C4 -1.621 -0.384 0.651 -1392.2 829.0 949.2
C5 -0.719 -0.396 -0.132 1328.0 -847.1 -349.9
C6 0.392 0.456 -0.573 -432.4 59.7 -235.6
C7 -0.001 0.675 -1.851 487.1 400.3 -216.0
C8 0.926 1.634 -2.461 -178.4 223.7 -375.7
C9 1.788 2.610 -1.920 91.1 -456.0 149.5
N10 2.161 2.125 -0.577 45.5 384.4 -299.8
C11 1.430 1.248 -0.042 -172.4 -226.8 263.7
C12 1.610 0.901 1.478 -244.3 1558.4 -582.1
F13 0.418 1.233 2.085 139.3 -5.9 59.3
F14 2.629 1.850 1.734 -104.8 -185.0 242.0
F15 1.868 -0.190 1.602 375.4 -1322.5 349.6
C16 -0.165 -1.798 -0.048 165.7 -394.9 31.8
C17 -0.869 -2.908 0.745 134.2 1172.2 -328.7
H18 -3.464 -0.765 1.812 -363.3 116.6 147.9
H19 -1.824 0.798 0.651 -65.9 -155.9 79.2
H20 -0.786 0.451 -2.551 -36.2 -100.4 73.5
H21 0.636 1.773 -3.547 60.8 14.5 97.2
H22 2.479 3.308 -2.529 -140.3 -112.2 144.2
H23 0.953 -2.216 -0.445 -307.0 155.6 65.9
H24 -0.663 -3.804 0.722 249.1 -846.5 -36.6

Bond to hydrogen, length, relaxed length, force on H away from its neighbour:
C3–H18 0.984 1.080 407.6
C4–H19 1.199 1.080 -142.5
C7–H20 1.075 1.082 -0.5
C8–H21 1.133 1.080 -107.0
C9–H22 1.156 1.082 -227.6
C16–H23 1.258 1.082 -345.4
C17–H24 0.920 1.079 881.4